Effects of one substituent, calculated (gas phase, 298.15 K, ±0.02 eV):

Deprotonation enthalpy:

{"substituent": "amino", "molecule": "NC1CC(=O)N1", "product": "NC1[CH-]C(=O)N1", "deprotonation_enthalpy_ev": 16.116}
{"substituent": "tert-butyl", "molecule": "CC(C)(C)C1CC(=O)N1", "product": "CC(C)(C)C1[CH-]C(=O)N1", "deprotonation_enthalpy_ev": 16.149}
{"substituent": "methyl", "molecule": "CC1CC(=O)N1", "product": "CC1[CH-]C(=O)N1", "deprotonation_enthalpy_ev": 16.284}
{"substituent": "methoxymethyl", "molecule": "COCC1CC(=O)N1", "product": "COCC1[CH-]C(=O)N1", "deprotonation_enthalpy_ev": 16.130}
{"substituent": "2-hydroxyethyl", "molecule": "O=C1CC(CCO)N1", "product": "O=C1[CH-]C(CCO)N1", "deprotonation_enthalpy_ev": 15.885}
{"substituent": "phenyl", "molecule": "O=C1CC(c2ccccc2)N1", "product": "O=C1[CH-]C(c2ccccc2)N1", "deprotonation_enthalpy_ev": 16.038}
{"substituent": "carbamoyl", "molecule": "NC(=O)C1CC(=O)N1", "product": "NC(=O)C1[CH-]C(=O)N1", "deprotonation_enthalpy_ev": 15.744}
{"substituent": "difluoromethyl", "molecule": "O=C1CC(C(F)F)N1", "product": "O=C1[CH-]C(C(F)F)N1", "deprotonation_enthalpy_ev": 15.762}
{"substituent": "dimethylamino", "molecule": "CN(C)C1CC(=O)N1", "product": "CN(C)C1[CH-]C(=O)N1", "deprotonation_enthalpy_ev": 16.057}
{"substituent": "2-oxopropyl", "molecule": "CC(=O)CC1CC(=O)N1", "product": "CC(=O)CC1[CH-]C(=O)N1", "deprotonation_enthalpy_ev": 15.983}
{"substituent": "aminomethyl", "molecule": "NCC1CC(=O)N1", "product": "NCC1[CH-]C(=O)N1", "deprotonation_enthalpy_ev": 16.054}
{"substituent": "isopropenyl", "molecule": "C=C(C)C1CC(=O)N1", "product": "C=C(C)C1[CH-]C(=O)N1", "deprotonation_enthalpy_ev": 16.105}
{"substituent": "ethyl", "molecule": "CCC1CC(=O)N1", "product": "CCC1[CH-]C(=O)N1", "deprotonation_enthalpy_ev": 16.244}
{"substituent": "benzyl", "molecule": "O=C1CC(Cc2ccccc2)N1", "product": "O=C1[CH-]C(Cc2ccccc2)N1", "deprotonation_enthalpy_ev": 16.128}
{"substituent": "4-(trifluoromethyl)phenyl", "molecule": "O=C1CC(c2ccc(C(F)(F)F)cc2)N1", "product": "O=C1[CH-]C(c2ccc(C(F)(F)F)cc2)N1", "deprotonation_enthalpy_ev": 15.761}
{"substituent": "phenoxy", "molecule": "O=C1CC(Oc2ccccc2)N1", "product": "O=C1[CH-]C(Oc2ccccc2)N1", "deprotonation_enthalpy_ev": 15.799}
{"substituent": "chloromethyl", "molecule": "O=C1CC(CCl)N1", "product": "O=C1[CH-]C(CCl)N1", "deprotonation_enthalpy_ev": 15.890}
{"substituent": "methoxycarbonyl", "molecule": "COC(=O)C1CC(=O)N1", "product": "COC(=O)C1[CH-]C(=O)N1", "deprotonation_enthalpy_ev": 15.906}
{"substituent": "allyl", "molecule": "C=CCC1CC(=O)N1", "product": "C=CCC1[CH-]C(=O)N1", "deprotonation_enthalpy_ev": 16.161}
{"substituent": "acetamido", "molecule": "CC(=O)NC1CC(=O)N1", "product": "CC(=O)NC1[CH-]C(=O)N1", "deprotonation_enthalpy_ev": 15.759}

Proton affinity:

{"substituent": "benzyl", "molecule": "CCc1ccc(Cc2ccccc2)nn1", "product": "CCc1ccc(Cc2ccccc2)[nH+]n1", "proton_affinity_ev": 10.116}
{"substituent": "aminomethyl", "molecule": "CCc1ccc(CN)nn1", "product": "CCc1ccc(CN)[nH+]n1", "proton_affinity_ev": 10.189}
{"substituent": "methylsulfonyl", "molecule": "CCc1ccc(S(C)(=O)=O)nn1", "product": "CCc1ccc(S(C)(=O)=O)[nH+]n1", "proton_affinity_ev": 9.363}
{"substituent": "cyano", "molecule": "CCc1ccc(C#N)nn1", "product": "CCc1ccc(C#N)[nH+]n1", "proton_affinity_ev": 9.094}
{"substituent": "trifluoromethyl", "molecule": "CCc1ccc(C(F)(F)F)nn1", "product": "CCc1ccc(C(F)(F)F)[nH+]n1", "proton_affinity_ev": 9.263}
{"substituent": "acetamido", "molecule": "CCc1ccc(NC(C)=O)nn1", "product": "CCc1ccc(NC(C)=O)[nH+]n1", "proton_affinity_ev": 9.993}
{"substituent": "ethyl", "molecule": "CCc1ccc(CC)nn1", "product": "CCc1ccc(CC)[nH+]n1", "proton_affinity_ev": 9.953}
{"substituent": "ethynyl", "molecule": "C#Cc1ccc(CC)nn1", "product": "C#Cc1ccc(CC)n[nH+]1", "proton_affinity_ev": 9.731}
{"substituent": "acetoxy", "molecule": "CCc1ccc(OC(C)=O)nn1", "product": "CCc1ccc(OC(C)=O)[nH+]n1", "proton_affinity_ev": 9.847}
{"substituent": "methoxycarbonyl", "molecule": "CCc1ccc(C(=O)OC)nn1", "product": "CCc1ccc(C(=O)OC)[nH+]n1", "proton_affinity_ev": 9.788}
{"substituent": "bromo", "molecule": "CCc1ccc(Br)nn1", "product": "CCc1ccc(Br)[nH+]n1", "proton_affinity_ev": 9.509}
{"substituent": "nitro", "molecule": "CCc1ccc([N+](=O)[O-])nn1", "product": "CCc1ccc([N+](=O)[O-])[nH+]n1", "proton_affinity_ev": 9.098}
{"substituent": "hydroxy", "molecule": "CCc1ccc(O)nn1", "product": "CCc1ccc(O)[nH+]n1", "proton_affinity_ev": 9.553}
{"substituent": "methyl", "molecule": "CCc1ccc(C)nn1", "product": "CCc1ccc(C)[nH+]n1", "proton_affinity_ev": 9.902}
{"substituent": "tert-butyl", "molecule": "CCc1ccc(C(C)(C)C)nn1", "product": "CCc1ccc(C(C)(C)C)[nH+]n1", "proton_affinity_ev": 10.066}
{"substituent": "hydroxymethyl", "molecule": "CCc1ccc(CO)nn1", "product": "CCc1ccc(CO)[nH+]n1", "proton_affinity_ev": 9.929}
{"substituent": "mercapto", "molecule": "CCc1ccc(S)nn1", "product": "CCc1ccc(S)[nH+]n1", "proton_affinity_ev": 9.640}
{"substituent": "cyclopropyl", "molecule": "CCc1ccc(C2CC2)nn1", "product": "CCc1ccc(C2CC2)[nH+]n1", "proton_affinity_ev": 9.987}
{"substituent": "carboxy", "molecule": "CCc1ccc(C(=O)O)nn1", "product": "CCc1ccc(C(=O)O)[nH+]n1", "proton_affinity_ev": 9.466}
{"substituent": "formyl", "molecule": "CCc1ccc(C=O)nn1", "product": "CCc1ccc(C=O)[nH+]n1", "proton_affinity_ev": 9.415}

{"substituent": "cyano", "molecule": "CN(C)CNC(=O)CC#N", "product": "CN(C)CNC(=[OH+])CC#N", "proton_affinity_ev": 8.803}
{"substituent": "aminomethyl", "molecule": "CN(C)CNC(=O)CCN", "product": "CN(C)CNC(=[OH+])CCN", "proton_affinity_ev": 9.988}
{"substituent": "acetoxy", "molecule": "CC(=O)OCC(=O)NCN(C)C", "product": "CC(=O)OCC(=[OH+])NCN(C)C", "proton_affinity_ev": 9.456}
{"substituent": "amino", "molecule": "CN(C)CNC(=O)CN", "product": "CN(C)CNC(=[OH+])CN", "proton_affinity_ev": 9.639}
{"substituent": "bromo", "molecule": "CN(C)CNC(=O)CBr", "product": "CN(C)CNC(=[OH+])CBr", "proton_affinity_ev": 9.092}
{"substituent": "mercapto", "molecule": "CN(C)CNC(=O)CS", "product": "CN(C)CNC(=[OH+])CS", "proton_affinity_ev": 9.305}